Computed positions (Å), a molecule relaxed and distorted. Atoms in the order of the SMILES, hydrogens last

**CCCCCCOS(C)(=O)=O**

Relaxed:
atom  x (Å)   y (Å)   z (Å)
C1    -0.015  -2.510  2.698
C2    0.967   -1.897  1.711
C3    0.623   -0.456  1.366
C4    1.583   0.147   0.350
C5    1.359   1.634   0.088
C6    -0.047  1.972   -0.344
O7    -0.327  1.204   -1.547
S8    -1.853  1.135   -1.948
C9    -1.663  0.163   -3.395
O10   -2.564  0.390   -0.960
O11   -2.312  2.438   -2.296
H12   -1.025  -2.505  2.289
H13   -0.033  -1.943  3.630
H14   0.246   -3.539  2.939
H15   1.980   -1.937  2.121
H16   0.984   -2.490  0.793
H17   -0.400  -0.422  0.980
H18   0.631   0.146   2.281
H19   2.609   0.011   0.700
H20   1.501   -0.400  -0.591
H21   1.556   2.206   0.997
H22   2.057   1.988   -0.672
H23   -0.158  3.027   -0.586
H24   -0.779  1.698   0.414
H25   -1.229  -0.793  -3.119
H26   -2.661  0.029   -3.802
H27   -1.031  0.700   -4.096

11.1 kcal/mol higher:
atom  x (Å)   y (Å)   z (Å)
C1    0.003   -2.488  2.667
C2    0.968   -1.855  1.708
C3    0.644   -0.481  1.372
C4    1.615   0.145   0.380
C5    1.378   1.647   0.076
C6    -0.061  1.966   -0.355
O7    -0.340  1.187   -1.548
S8    -1.868  1.162   -1.940
C9    -1.691  0.177   -3.418
O10   -2.576  0.408   -0.929
O11   -2.306  2.437   -2.302
H12   -1.029  -2.488  2.299
H13   0.005   -1.906  3.636
H14   0.252   -3.557  2.943
H15   1.975   -1.927  2.125
H16   0.991   -2.514  0.770
H17   -0.397  -0.425  0.977
H18   0.687   0.138   2.298
H19   2.623   0.020   0.712
H20   1.514   -0.409  -0.578
H21   1.581   2.173   1.049
H22   2.033   1.980   -0.675
H23   -0.181  3.040   -0.595
H24   -0.774  1.702   0.449
H25   -1.229  -0.818  -3.138
H26   -2.659  0.022   -3.760
H27   -1.019  0.711   -4.092